Isomers of C11H13NO2 (computed, gas phase, 298.15 K, from a machine-learned potential, ±0.2 kcal/mol)

| isomer | ΔH relative to the lowest isomer listed (kcal/mol) |
| --- | --- |
| CC/C(C)=C/c1ccc([N+](=O)[O-])cc1 | 0.0 |
| CC/C(C)=C\c1ccc([N+](=O)[O-])cc1 | 0.1 |